Reaction enthalpies from bond strengths (calculated, gas phase, 298.15 K, bond dissociation enthalpies in kJ/mol, ±3 kJ/mol)

CS(=O)(=O)c1ccc2cccc(C=O)c2c1 + N → CS(=O)(=O)c1ccc2cccc(C(N)=O)c2c1 + [H][H]; broken C-H in CS(=O)(=O)c1ccc2cccc(C=O)c2c1 378.6, N-H in N 448.6; formed C-N in CS(=O)(=O)c1ccc2cccc(C(N)=O)c2c1 409.9, H-H in [H][H] 435.4; ΔH 827.2 - 845.3 = -18.1 kJ/mol

CS(=O)(=O)c1ccc2cccc(CN)c2c1 + O → CS(=O)(=O)c1ccc2cccc(CO)c2c1 + N; broken C-N in CS(=O)(=O)c1ccc2cccc(CN)c2c1 303.0, O-H in O 496.4; formed C-O in CS(=O)(=O)c1ccc2cccc(CO)c2c1 335.8, N-H in N 448.6; ΔH 799.4 - 784.4 = 15.0 kJ/mol

CS(=O)(=O)c1ccc2cccc(CO)c2c1 + CCl → CCO + CS(=O)(=O)c1ccc2cccc(Cl)c2c1; broken C-C in CS(=O)(=O)c1ccc2cccc(CO)c2c1 418.0, C-Cl in CCl 349.7; formed C-C in CCO 363.9, C-Cl in CS(=O)(=O)c1ccc2cccc(Cl)c2c1 405.5; ΔH 767.7 - 769.4 = -1.7 kJ/mol